**Acidities, calculated (isolated molecules, 298.15 K, ±0.5 kcal/mol)**

NCC1COC(C(=O)OO)C1:

ion formed,atom,deprotonation enthalpy (kcal/mol)
NCC1COC(C(=O)O[O-])C1,O,355.8
NCC1CO[C-](C(=O)OO)C1,C,361.8
[NH-]CC1COC(C(=O)OO)C1,N,384.4

COC(=O)C(NC(=O)c1ccccc1)N(C)C:

ion formed,atom,deprotonation enthalpy (kcal/mol)
COC(=O)C([N-]C(=O)c1ccccc1)N(C)C,N,346.9
COC(=O)[C-](NC(=O)c1ccccc1)N(C)C,C,362.6

CC(=O)Oc1ccccc1-c1ccccc1:

ion formed,atom,deprotonation enthalpy (kcal/mol)
[CH2-]C(=O)Oc1ccccc1-c1ccccc1,C,364.9

Cc1cc2cccc(Cl)c2[nH]1:

ion formed,atom,deprotonation enthalpy (kcal/mol)
Cc1cc2cccc(Cl)c2[n-]1,N,346.1

SCOc1cccc(-c2ccccc2)c1:

ion formed,atom,deprotonation enthalpy (kcal/mol)
[S-]COc1cccc(-c2ccccc2)c1,S,340.0

CN=C(CC=O)CC(C)=O:

ion formed,atom,deprotonation enthalpy (kcal/mol)
CN=C([CH-]C(C)=O)CC=O,C,337.3
CN=C([CH-]C=O)CC(C)=O,C,337.4
[CH2-]C(=O)CC(CC=O)=NC,C,353.8

NCC(N)CS:

ion formed,atom,deprotonation enthalpy (kcal/mol)
NCC(N)C[S-],S,347.5
[NH-]CC(N)CS,N,385.1

COCC(O)COP(=O)(O)O:

ion formed,atom,deprotonation enthalpy (kcal/mol)
COCC(O)COP(=O)([O-])O,O,322.6

CS(=O)(=O)c1ccc(Cc2ccccc2)cc1:

ion formed,atom,deprotonation enthalpy (kcal/mol)
[CH2-]S(=O)(=O)c1ccc(Cc2ccccc2)cc1,C,363.0